## Computed proton affinities (gas phase, 298.15 K, ±2 kJ/mol)

### O=C=NCCF

ion formed: atom; proton affinity (kJ/mol)
O=C=[NH+]CCF: N; 771
[OH+]=C=NCCF: O; 717

### OC1=CC1

[OH2+]C1=CC1: O; 692

### Nc1nnn(CCO)n1

Nc1nnn(CCO)[nH+]1: N; 874
Nc1n[nH+]n(CCO)n1: N; 869
[NH3+]c1nnn(CCO)n1: N; 827

### CC#CC=C(C)B(O)O

CC#CC=C(C)B(O)[OH2+]: O; 810

### C=Cc1ccc(CN)s1

C=Cc1ccc(C[NH3+])s1: N; 918

### CN(C)COC(=O)CF

C[NH+](C)COC(=O)CF: N; 924

### CC1CC(C=O)C(=O)O1

CC1CC(C=O)C(=[OH+])O1: O; 845
CC1CC(C=O)C(=O)[OH+]1: O; 752

### FC(F)(F)OC1CN1

FC(F)(F)OC1C[NH2+]1: N; 855
FC(F)(F)[OH+]C1CN1: O; 701

### O=[N+]([O-])c1ncns1

O=[N+]([O-])c1[nH+]cns1: N; 793
O=[N+]([O-])c1nc[nH+]s1: N; 781

### CCc1cscc1C=O

CCc1cscc1C=[OH+]: O; 857

### CP(C)C(O)C(=O)CO

C[PH+](C)C(O)C(=O)CO: P; 935
CP(C)C(O)C(=[OH+])CO: O; 848
CP(C)C([OH2+])C(=O)CO: O; 817
CP(C)C(O)C(=O)C[OH2+]: O; 804